## Calculated bond strengths of N=C(Cc1ccc(Cl)cc1)C(F)F (gas phase, 298.15 K, ±2 kJ/mol)

bond: radicals formed | bond dissociation enthalpy (kJ/mol)
- C-C: N=[C]C(F)F + [CH2]c1ccc(Cl)cc1 | 337.1
- C-H: N=C([CH]c1ccc(Cl)cc1)C(F)F + hydrogen atom, [H] | 359.7
- C-C: N=[C]Cc1ccc(Cl)cc1 + F[CH]F | 385.0
- N-H: [N]=C(Cc1ccc(Cl)cc1)C(F)F + hydrogen atom, [H] | 395.0
- C-H: N=C(Cc1ccc(Cl)cc1)[C](F)F + hydrogen atom, [H] | 399.0
- C-C: [CH2]C(=N)C(F)F + Clc1cc[c]cc1 | 401.5
- C-Cl: N=C(Cc1cc[c]cc1)C(F)F + chlorine atom, [Cl] | 405.4
- C-F: N=C([CH]F)Cc1ccc(Cl)cc1 + fluorine atom, [F] | 457.7
- C-H: N=C(Cc1[c]cc(Cl)cc1)C(F)F + hydrogen atom, [H] | 473.6
- C-H: N=C(Cc1c[c]c(Cl)cc1)C(F)F + hydrogen atom, [H] | 479.6